Vibrations, computed (isolated molecules, harmonic)

CCOC(=O)c1nn[nH]n1, C4H6N4O2:

Harmonic vibrations (cm^-1): 36, 74, 108, 112, 231, 263, 278, 356, 408, 509, 623, 693, 741, 811, 823, 860, 900, 1033, 1053, 1069, 1110, 1148, 1188, 1206, 1244, 1289, 1306, 1349, 1399, 1434, 1482, 1496, 1508, 1526, 1544, 1804, 3056, 3071, 3116, 3137, 3147, 3655
Zero-point energy: 312.2 kJ/mol
Entropy at 298.15 K (vibrations below 60 cm^-1 counted as 60): 399.6 J/(mol K)
Rotational constants (GHz): 3.582, 0.761, 0.633

CCOC(=O)c1nnoc1[C@H](N)Cl, C6H8ClN3O3:

Harmonic vibrations (cm^-1): 26, 51, 85, 104, 109, 125, 196, 219, 267, 274, 289, 358, 362, 394, 458, 469, 514, 573, 655, 681, 724, 736, 805, 820, 851, 861, 896, 992, 1055, 1115, 1147, 1187, 1190, 1210, 1234, 1272, 1307, 1352, 1374, 1410, 1438, 1471, 1480, 1496, 1508, 1527, 1643, 1668, 1765, 3057, 3073, 3119, 3138, 3148, 3148, 3490, 3620
Zero-point energy: 404.0 kJ/mol
Entropy at 298.15 K (vibrations below 60 cm^-1 counted as 60): 475.2 J/(mol K)
Rotational constants (GHz): 1.075, 0.451, 0.363

CCOC(=O)n1cnc2c(OC(F)(F)F)cc(F)nc21, C10H7F4N3O3:

Harmonic vibrations (cm^-1): 21, 29, 59, 68, 76, 78, 118, 131, 170, 187, 214, 224, 253, 270, 310, 357, 371, 377, 408, 442, 456, 502, 542, 610, 629, 637, 646, 649, 688, 722, 776, 782, 788, 819, 823, 848, 870, 892, 902, 903, 1016, 1048, 1065, 1148, 1189, 1198, 1207, 1223, 1226, 1258, 1267, 1303, 1308, 1319, 1356, 1380, 1409, 1421, 1434, 1455, 1495, 1508, 1528, 1537, 1553, 1644, 1671, 1812, 3058, 3077, 3124, 3140, 3151, 3257, 3274
Zero-point energy: 470.8 kJ/mol
Entropy at 298.15 K (vibrations below 60 cm^-1 counted as 60): 561.3 J/(mol K)
Rotational constants (GHz): 0.748, 0.172, 0.143

CCOC(=O)n1cncn1, C5H7N3O2:

Harmonic vibrations (cm^-1): 52, 88, 104, 121, 192, 264, 274, 358, 423, 543, 634, 682, 782, 818, 860, 897, 899, 919, 961, 1006, 1063, 1142, 1149, 1189, 1204, 1262, 1309, 1311, 1316, 1399, 1425, 1432, 1467, 1495, 1508, 1528, 1561, 1815, 3058, 3077, 3123, 3140, 3151, 3275, 3288
Zero-point energy: 344.3 kJ/mol
Entropy at 298.15 K (vibrations below 60 cm^-1 counted as 60): 398.7 J/(mol K)
Rotational constants (GHz): 3.638, 0.788, 0.653

CCO[C@H](C(=O)[C@H]1CN(C(F)(F)F)CN1)c1ccnc(C(C)=O)c1, C15H18F3N3O3:

Harmonic vibrations (cm^-1): 8, 17, 26, 37, 43, 55, 67, 84, 91, 98, 124, 137, 147, 152, 160, 203, 233, 240, 260, 268, 285, 300, 323, 370, 387, 406, 414, 436, 462, 489, 511, 526, 598, 600, 613, 614, 633, 669, 701, 727, 747, 758, 795, 805, 826, 863, 872, 891, 906, 919, 937, 981, 996, 998, 1010, 1016, 1036, 1046, 1054, 1076, 1104, 1125, 1128, 1139, 1147, 1162, 1163, 1185, 1191, 1201, 1210, 1239, 1258, 1267, 1282, 1288, 1302, 1310, 1311, 1314, 1348, 1354, 1361, 1378, 1396, 1408, 1409, 1439, 1450, 1466, 1474, 1494, 1502, 1506, 1508, 1524, 1534, 1540, 1609, 1641, 1757, 1782, 3007, 3014, 3022, 3044, 3048, 3051, 3058, 3073, 3124, 3130, 3134, 3135, 3144, 3171, 3177, 3203, 3209, 3492
Zero-point energy: 864.2 kJ/mol
Entropy at 298.15 K (vibrations below 60 cm^-1 counted as 60): 678.9 J/(mol K)
Rotational constants (GHz): 0.484, 0.101, 0.092